Computed geometry (gas phase, Å, at the energy minimum):

23
C7H14OS
H -0.6638 -2.3583 1.6383
H -0.6217 2.6524 -1.8269
H 0.4501 1.1308 0.7922
C 1.4627 -1.8134 -0.6141
H -1.2226 4.1073 -1.0173
H 0.3080 3.3839 -0.4964
H 1.5644 -1.8927 -1.7006
H -1.0027 0.1738 2.5371
H 1.7398 -2.7755 -0.1713
C -0.4018 -0.0830 -0.7733
H 0.7535 -1.3199 1.7773
H -2.1177 -0.4192 1.3019
C -0.5370 0.7807 0.4819
H 3.2089 -0.9857 -0.3392
H -0.5973 -2.2446 -0.7135
C -0.2045 -1.4419 1.2711
S -1.6269 2.2074 0.3268
H -1.3762 -0.1414 -1.2609
O 2.3019 -0.7765 -0.1147
C 0.0297 -1.4768 -0.2572
C -1.0677 -0.2051 1.5188
H 0.3115 0.3276 -1.4866
C -0.6906 3.1702 -0.8731
SMILES: CS[C@H]1CC[C@H](CO)C1

23
C7H14OS
O -2.5090 2.0086 -0.8252
H 3.4914 -1.2023 -2.5052
H -1.7520 2.2147 -1.3758
C 0.0271 0.3464 -0.4487
C -2.0286 1.5789 0.4393
H -2.9123 1.4643 1.0657
C -0.7906 -0.2001 1.7666
H -1.9141 -0.4803 -0.0690
H 2.0142 -0.2356 -2.6181
H -0.1474 0.3325 -1.5242
H -1.4916 -0.9141 2.1946
C 2.4711 -1.1009 -2.1437
H 0.5884 1.2529 -0.1978
H 0.7156 -1.8000 2.0187
H 1.9156 -2.0014 -2.3998
S 2.5650 -0.8983 -0.3568
H -1.3954 2.3483 0.8962
H 0.3542 -1.7759 -0.3571
C 0.6111 -0.8174 1.5645
H -0.7382 0.6456 2.4546
C -1.2606 0.2745 0.3750
H 1.3766 -0.1735 2.0007
C 0.8095 -0.8667 0.0454
SMILES: CS[C@H]1CC[C@@H](CO)C1

19
C6H11ClS
H 2.7181 -0.3876 1.2687
H -1.0668 -1.9383 -0.5971
S 0.4515 0.0270 2.0004
H -0.6768 -1.5545 -2.2795
H 2.4770 1.3045 1.7694
C -1.7844 -0.0266 -1.1713
C 0.0730 0.5222 0.3036
H 1.0241 0.0382 -1.5868
C -0.7571 -1.1408 -1.2772
C 2.2343 0.2668 1.9910
C -1.4614 0.6198 0.1666
Cl -1.5416 1.1606 -2.5052
H -2.8146 -0.3561 -1.2601
C 0.5318 -0.4905 -0.7715
H -1.9414 0.0220 0.9465
H -1.8301 1.6382 0.2496
H 0.5356 1.4944 0.1380
H 1.2312 -1.2223 -0.3718
H 2.5974 0.0230 2.9865
SMILES: CS[C@H]1CC[C@H](Cl)C1

19
C6H11ClS
H -2.3214 0.2796 -0.2206
H 1.1525 -2.5016 2.3605
H 0.9609 1.5516 -2.0414
C 0.7476 1.1370 0.1181
H 1.5659 0.4201 0.0637
H 0.2343 -2.4033 0.8497
C -0.4501 0.5322 0.8661
C 0.8598 -1.8464 1.5434
H -1.3332 0.2528 -2.3812
H -0.4727 2.2502 -1.2758
H -1.4332 -1.2231 -0.0548
H 1.7547 -1.5043 1.0299
C -0.6403 0.1461 -1.5536
C 0.1993 1.3877 -1.2833
H -1.0250 1.3433 1.3152
H 1.1188 2.0331 0.6094
Cl 0.4417 -1.2165 -2.0302
C -1.3213 -0.1548 -0.2171
S -0.0383 -0.4839 2.3020
SMILES: CS[C@H]1CC[C@@H](Cl)C1

19
C6H11FS
C -0.6494 -0.5720 0.7053
H -1.5651 0.8791 -1.7372
H -1.0172 1.5752 0.3051
H -0.8874 -1.0176 1.6717
C 1.0850 1.1423 0.5019
F 1.1312 1.4494 -0.8649
H -2.5882 -0.3573 -2.4846
C -1.7229 -0.1911 -1.8473
H -0.8508 -0.6403 -2.3156
H 1.9048 -0.3613 1.7705
H 0.8006 -2.2008 0.5265
S -2.1160 -0.9690 -0.2725
H 2.6907 -0.2856 0.1869
C 0.6672 -1.1764 0.1873
C 1.7351 -0.2126 0.7016
H -0.5083 1.2168 1.9462
H 1.5789 1.9626 1.0187
H 0.6794 -1.1803 -0.9017
C -0.3677 0.9390 0.9021
SMILES: CS[C@H]1CC[C@@H](F)C1